## Calculated torsional energies of F/C=C/c1ccccc1 (isolated molecules, the rest relaxed at each angle, atoms numbered as in the SMILES, hydrogens last, machine-learned potential, ±0.1 kcal/mol)

| C2-C3-C4-C5 angle (degrees) | relative energy (kcal/mol) |
| --- | --- |
| 0 | 0.1 |
| 60 | 1.3 |
| 120 | 1.3 |
| 180 | 0.1 |
| 240 | 1.3 |
| 300 | 1.3 |